Calculated deprotonation enthalpies (isolated molecules, 298.15 K, ±0.02 eV)

COc1ncc(C(N)=O)cn1:

ion formed: atom; deprotonation enthalpy (eV)
COc1ncc(C([NH-])=O)cn1: N; 15.019

O=C(O)CCCCC(F)(F)F:

O=C([O-])CCCCC(F)(F)F: O; 14.710
O=C(O)[CH-]CCCC(F)(F)F: C; 15.685

O=C(O)c1ccc(S)nc1:

O=C(O)c1ccc([S-])nc1: S; 14.301
O=C([O-])c1ccc(S)nc1: O; 14.479